# Conformers of COC(=O)[C@@H]1CC[C@@H](C(=O)OC)N(CCO)[C@@H](F)C1 (calculated, gas phase, atoms numbered as in the SMILES, hydrogens last, machine-learned potential, ±0.1 kcal/mol)

| conformer | shape | relative energy (kcal/mol) |
| --- | --- | --- |
| 1 | C1-O2-C3-O4 -1°; O2-C3-C5-C6 -85°; C7-C8-C9-O10 21°; C8-C9-O11-C12 -173°; C8-N13-C14-C15 -129° | 0.00 |
| 2 | C1-O2-C3-O4 1°; O2-C3-C5-C6 -163°; C7-C8-C9-O10 149°; C8-C9-O11-C12 -176°; C8-N13-C14-C15 -137°; hydrogen bond O16-H···O10 2.00 Å | 2.29 |
| 3 | C1-O2-C3-O4 0°; O2-C3-C5-C6 72°; C7-C8-C9-O10 -134°; C8-C9-O11-C12 179°; C8-N13-C14-C15 -73°; hydrogen bond O16-H···O10 2.09 Å | 2.36 |
| 4 | C1-O2-C3-O4 0°; O2-C3-C5-C6 86°; C7-C8-C9-O10 171°; C8-C9-O11-C12 -175°; C8-N13-C14-C15 51° | 3.71 |
| 5 | C1-O2-C3-O4 0°; O2-C3-C5-C6 78°; C7-C8-C9-O10 -156°; C8-C9-O11-C12 178°; C8-N13-C14-C15 -163°; hydrogen bond O16-H···N13 2.25 Å | 3.89 |